# Computed geometry (isolated molecules, Å, at the energy minimum)

27
C9H17N
H 1.442 1.143 1.778
C 1.866 -1.246 -1.060
H 1.497 -0.878 -2.006
H 0.059 1.863 2.591
C 1.097 -0.865 0.178
H 2.425 0.801 -0.432
H -1.335 1.580 0.545
H -3.021 0.253 -0.098
C -2.489 0.079 -1.035
C -1.618 -2.119 -0.217
C 2.429 -0.229 -0.108
H -0.751 -2.770 -0.120
H 2.325 -2.222 -1.099
H 3.271 -0.511 0.506
H 1.107 -1.613 0.961
C -0.397 1.059 0.690
N 0.827 3.101 1.122
C -0.182 -0.097 0.049
H -3.167 -0.444 -1.708
H 1.438 3.594 1.760
C -1.240 -0.759 -0.810
H -0.783 -0.949 -1.787
H -2.061 -1.988 0.771
C 0.549 1.750 1.621
H -2.348 -2.622 -0.852
H 1.311 3.044 0.236
H -2.252 1.047 -1.476

Structure: CC(C)/C(=C/CN)C1CC1

32
C14H18
H 2.922 2.344 -0.133
H -2.735 1.956 2.751
H 0.526 2.139 -0.690
H -0.292 0.592 -3.371
H -2.378 -2.191 3.750
C -1.173 -0.528 1.036
C 0.976 1.256 -0.253
C -1.465 -1.581 1.910
H 1.276 0.324 -4.140
C -2.627 -0.087 3.398
H 3.061 0.533 0.007
C -0.420 -0.817 -0.195
H -1.120 -2.578 1.666
H 1.100 1.583 -2.919
H 1.046 -2.607 -1.864
C 0.500 -0.048 -0.804
C 1.136 -0.448 -2.120
H 2.220 -0.403 -1.971
H 1.329 0.504 1.796
H -3.184 0.085 4.308
C 0.786 -1.848 -2.602
C -2.370 0.964 2.524
H 1.164 2.313 1.693
H -0.278 -1.935 -2.823
H -1.473 1.566 0.675
C -2.175 -1.364 3.084
H 1.333 -2.068 -3.518
C 2.435 1.409 0.100
C 1.392 1.390 1.182
C -1.652 0.746 1.355
H -0.643 -1.783 -0.632
C 0.785 0.579 -3.201

Structure: CC(C)/C(=C/c1ccccc1)C1CC1

32
C14H18
H -0.955 -3.722 3.823
C 0.290 -2.909 0.778
H -0.932 -1.256 4.036
C -0.601 -1.724 3.120
H -1.748 1.804 -2.265
C -0.936 2.330 0.297
H -1.905 2.692 0.642
H 0.643 -3.373 -0.135
C -0.158 -3.700 1.827
H -0.128 0.142 2.176
H -0.153 -4.777 1.729
H 2.048 2.458 -0.591
H 0.319 1.222 -2.814
C 0.924 1.092 -1.926
H 1.683 -1.110 -0.727
H 2.722 0.950 -3.210
C -0.610 -3.109 3.003
C -1.089 0.961 -0.366
H -0.536 3.058 -0.409
H -2.165 0.099 -2.051
C -2.067 1.056 -1.539
H -0.262 2.289 1.153
C 0.784 -0.718 -0.265
H 2.982 0.352 -1.513
H -1.522 0.275 0.361
H 1.810 3.115 -2.276
C -0.156 -0.934 2.065
H -3.052 1.351 -1.176
C 0.282 -1.513 0.871
C 2.396 0.963 -2.182
C 0.241 0.386 -0.804
C 1.850 2.250 -1.631

Structure: CC(C)/C(=C\c1ccccc1)C1CC1

30
C10H19N
C -2.825 1.011 -0.807
H -0.058 2.989 -0.151
H -3.268 1.683 -1.544
C 2.422 -0.737 -1.231
H 0.930 -1.567 3.287
H -1.552 3.429 -0.990
C 0.331 -1.000 2.576
H -1.594 2.970 0.714
C 0.279 -0.463 0.213
H 1.426 -2.792 -0.017
C 1.740 0.515 -1.695
H -0.715 -1.322 2.674
H 1.631 -3.103 1.709
H -3.352 1.157 0.138
C 0.927 -0.621 -1.128
H -0.837 1.117 -1.588
H 1.676 0.703 -2.756
H 2.973 -0.692 -0.304
C -0.748 0.384 0.404
N 0.862 -1.221 1.250
C -1.119 2.759 -0.246
H 0.009 -3.147 0.990
H -1.210 0.452 1.382
H 1.839 1.395 -1.077
H 2.826 -1.402 -1.979
H 0.359 -1.190 -1.854
C -1.334 1.296 -0.634
H 0.393 0.056 2.830
C 0.984 -2.642 0.964
H -2.993 -0.015 -1.129

Structure: CC(C)/C=C(\C1CC1)N(C)C